**Enthalpies of homolysis (computed, gas phase, 298.15 K, machine-learned potential, ±0.5 kcal/mol)**

CC(=O)OC(C)CCN(C)C

| bond | radicals formed | enthalpy of homolysis (kcal/mol) |
| --- | --- | --- |
| C-N | C[N]CCC(C)OC(C)=O + methyl radical ([CH3]) | 79.1 |
| C-N | [CH2]CC(C)OC(C)=O + C[N]C | 79.7 |
| C-C | [CH2]C(C)OC(C)=O + [CH2]N(C)C | 82.5 |
| C-C | C[CH]OC(C)=O + [CH2]CN(C)C | 89.1 |
| C-C | CC(=O)O[CH]CCN(C)C + methyl radical ([CH3]) | 90.5 |
| C-O | CC([O])=O + C[CH]CCN(C)C | 90.8 |
| C-H | CC(=O)OC(C)C[CH]N(C)C + hydrogen atom ([H]) | 92.2 |
| C-H | [CH2]N(C)CCC(C)OC(C)=O + hydrogen atom ([H]) | 92.5 |
| C-C | methyl radical ([CH3]) + CC(CCN(C)C)O[C]=O | 93.2 |
| C-H | [CH2]C(=O)OC(C)CCN(C)C + hydrogen atom ([H]) | 98.5 |
| C-H | C[C](CCN(C)C)OC(C)=O + hydrogen atom ([H]) | 99.9 |
| C-H | CC(=O)OC(C)[CH]CN(C)C + hydrogen atom ([H]) | 100.0 |
| C-O | acetyl radical (C[C]=O) + CC([O])CCN(C)C | 100.2 |
| C-H | [CH2]C(CCN(C)C)OC(C)=O + hydrogen atom ([H]) | 102.4 |

CC(=O)OC(C)CCS

| bond | radicals formed | enthalpy of homolysis (kcal/mol) |
| --- | --- | --- |
| C-S | [CH2]CC(C)OC(C)=O + sulfanyl radical ([SH]) | 75.8 |
| C-C | [CH2]C(C)OC(C)=O + [CH2]S | 85.5 |
| S-H | CC(=O)OC(C)CC[S] + hydrogen atom ([H]) | 87.7 |
| C-C | C[CH]OC(C)=O + [CH2]CS | 89.2 |
| C-C | CC(=O)O[CH]CCS + methyl radical ([CH3]) | 90.9 |
| C-O | CC([O])=O + C[CH]CCS | 91.4 |
| C-C | methyl radical ([CH3]) + CC(CCS)O[C]=O | 94.1 |
| C-H | CC(=O)OC(C)C[CH]S + hydrogen atom ([H]) | 95.1 |
| C-H | [CH2]C(=O)OC(C)CCS + hydrogen atom ([H]) | 98.6 |
| C-H | CC(=O)OC(C)[CH]CS + hydrogen atom ([H]) | 99.1 |
| C-H | C[C](CCS)OC(C)=O + hydrogen atom ([H]) | 99.6 |
| C-O | acetyl radical (C[C]=O) + CC([O])CCS | 101.1 |
| C-H | [CH2]C(CCS)OC(C)=O + hydrogen atom ([H]) | 104.0 |

CC(=O)OC(C)CCS(C)(=O)=O

| bond | radicals formed | enthalpy of homolysis (kcal/mol) |
| --- | --- | --- |
| C-S | CC(=O)OC(C)CC[S](=O)=O + methyl radical ([CH3]) | 72.6 |
| C-S | [CH2]CC(C)OC(C)=O + C[S](=O)=O | 73.0 |
| C-C | C[CH]OC(C)=O + [CH2]CS(C)(=O)=O | 89.0 |
| C-C | CC(=O)O[CH]CCS(C)(=O)=O + methyl radical ([CH3]) | 91.0 |
| C-O | CC([O])=O + C[CH]CCS(C)(=O)=O | 91.4 |
| C-C | methyl radical ([CH3]) + CC(CCS(C)(=O)=O)O[C]=O | 94.3 |
| C-C | [CH2]C(C)OC(C)=O + [CH2]S(C)(=O)=O | 94.5 |
| C-H | CC(=O)OC(C)[CH]CS(C)(=O)=O + hydrogen atom ([H]) | 98.4 |
| C-H | [CH2]C(=O)OC(C)CCS(C)(=O)=O + hydrogen atom ([H]) | 98.5 |
| C-H | CC(=O)OC(C)C[CH]S(C)(=O)=O + hydrogen atom ([H]) | 99.4 |
| C-H | C[C](CCS(C)(=O)=O)OC(C)=O + hydrogen atom ([H]) | 99.7 |
| C-O | acetyl radical (C[C]=O) + CC([O])CCS(C)(=O)=O | 100.6 |
| C-H | [CH2]C(CCS(C)(=O)=O)OC(C)=O + hydrogen atom ([H]) | 102.9 |
| C-H | [CH2]S(=O)(=O)CCC(C)OC(C)=O + hydrogen atom ([H]) | 104.5 |

CC(=O)OCCC(C)Br

| bond | radicals formed | enthalpy of homolysis (kcal/mol) |
| --- | --- | --- |
| C-Br | C[CH]CCOC(C)=O + bromine atom ([Br]) | 71.9 |
| C-C | [CH2]OC(C)=O + [CH2]C(C)Br | 87.9 |
| C-O | CC([O])=O + [CH2]CC(C)Br | 89.6 |
| C-C | CC(=O)OCC[CH]Br + methyl radical ([CH3]) | 90.2 |
| C-C | [CH2]COC(C)=O + C[CH]Br | 90.5 |
| C-C | methyl radical ([CH3]) + CC(Br)CCO[C]=O | 94.3 |
| C-H | CC(=O)OC[CH]C(C)Br + hydrogen atom ([H]) | 97.4 |
| C-H | C[C](Br)CCOC(C)=O + hydrogen atom ([H]) | 97.8 |
| C-H | CC(=O)O[CH]CC(C)Br + hydrogen atom ([H]) | 98.4 |
| C-H | [CH2]C(=O)OCCC(C)Br + hydrogen atom ([H]) | 98.5 |
| C-O | acetyl radical (C[C]=O) + CC(Br)CC[O] | 99.8 |
| C-H | [CH2]C(Br)CCOC(C)=O + hydrogen atom ([H]) | 100.5 |

CC(=O)OCCC(C)C(=O)O

| bond | radicals formed | enthalpy of homolysis (kcal/mol) |
| --- | --- | --- |
| C-C | CC(=O)OCC[CH]C(=O)O + methyl radical ([CH3]) | 82.7 |
| C-C | [CH2]COC(C)=O + C[CH]C(=O)O | 83.1 |
| C-O | CC([O])=O + [CH2]CC(C)C(=O)O | 89.6 |
| C-C | [CH2]OC(C)=O + [CH2]C(C)C(=O)O | 90.3 |
| C-H | C[C](CCOC(C)=O)C(=O)O + hydrogen atom ([H]) | 90.6 |
| C-C | C[CH]CCOC(C)=O + O=[C]O | 91.7 |
| C-C | methyl radical ([CH3]) + CC(CCO[C]=O)C(=O)O | 94.9 |
| C-H | CC(=O)O[CH]CC(C)C(=O)O + hydrogen atom ([H]) | 98.4 |
| C-H | [CH2]C(=O)OCCC(C)C(=O)O + hydrogen atom ([H]) | 99.5 |
| C-O | acetyl radical (C[C]=O) + CC(CC[O])C(=O)O | 99.5 |
| C-H | CC(=O)OC[CH]C(C)C(=O)O + hydrogen atom ([H]) | 100.6 |
| C-H | [CH2]C(CCOC(C)=O)C(=O)O + hydrogen atom ([H]) | 102.3 |
| O-H | CC(=O)OCCC(C)C([O])=O + hydrogen atom ([H]) | 108.7 |
| C-O | CC(=O)OCCC(C)[C]=O + hydroxyl radical ([OH]) | 109.4 |

CC(=O)OCCC(C)C(N)=O

| bond | radicals formed | enthalpy of homolysis (kcal/mol) |
| --- | --- | --- |
| C-C | CC(=O)OCC[CH]C(N)=O + methyl radical ([CH3]) | 85.6 |
| C-C | [CH2]COC(C)=O + C[CH]C(N)=O | 86.5 |
| C-C | C[CH]CCOC(C)=O + N[C]=O | 88.9 |
| C-O | CC([O])=O + [CH2]CC(C)C(N)=O | 92.2 |
| C-C | [CH2]OC(C)=O + [CH2]C(C)C(N)=O | 93.1 |
| C-C | methyl radical ([CH3]) + CC(CCO[C]=O)C(N)=O | 95.1 |
| C-H | C[C](CCOC(C)=O)C(N)=O + hydrogen atom ([H]) | 95.4 |
| C-H | CC(=O)OC[CH]C(C)C(N)=O + hydrogen atom ([H]) | 99.3 |
| C-H | CC(=O)O[CH]CC(C)C(N)=O + hydrogen atom ([H]) | 99.8 |
| C-H | [CH2]C(=O)OCCC(C)C(N)=O + hydrogen atom ([H]) | 100.7 |
| C-N | CC(=O)OCCC(C)[C]=O + amino radical ([NH2]) | 101.3 |
| C-O | acetyl radical (C[C]=O) + CC(CC[O])C(N)=O | 101.8 |
| C-H | [CH2]C(CCOC(C)=O)C(N)=O + hydrogen atom ([H]) | 102.3 |
| N-H | CC(=O)OCCC(C)C([NH])=O + hydrogen atom ([H]) | 113.9 |